# Conformers (computed, gas phase, atoms numbered as in the SMILES, hydrogens last, ±0.004 eV)

## C[C@@H](C#C[C@H]1CNC[C@H]([C@@H](C)CC(F)(F)F)C1)c1conn1

conformer	shape	relative energy (eV)
1	C8-C9-C10-C11 163°; C9-C10-C12-C13 153°; C10-C12-C13-F14 61°; C1-C2-C18-C19 -118°; C4 on C5 axial; C10 on C9 equatorial	0.000
2	C8-C9-C10-C11 150°; C9-C10-C12-C13 68°; C10-C12-C13-F14 163°; C1-C2-C18-C19 -119°; C4 on C5 axial; C10 on C9 equatorial	0.071
3	C8-C9-C10-C11 -57°; C9-C10-C12-C13 163°; C10-C12-C13-F14 -52°; C1-C2-C18-C19 119°; C4 on C5 axial; C10 on C9 equatorial	0.078
4	C8-C9-C10-C11 44°; C9-C10-C12-C13 142°; C10-C12-C13-F14 57°; C1-C2-C18-C19 -9°; C4 on C5 equatorial; C10 on C9 axial	0.085
5	C8-C9-C10-C11 55°; C9-C10-C12-C13 -61°; C10-C12-C13-F14 -56°; C1-C2-C18-C19 119°; C4 on C5 axial; C10 on C9 equatorial	0.090

## C[C@H](C#C[C@@H]1CNC[C@@H]([C@@H](C)CC(F)(F)F)C1)c1conn1

conformer	shape	relative energy (eV)
1	C8-C9-C10-C11 -73°; C9-C10-C12-C13 170°; C10-C12-C13-F14 -48°; C1-C2-C18-C19 120°; C4 on C5 equatorial; C10 on C9 axial	0.000
2	C8-C9-C10-C11 76°; C9-C10-C12-C13 172°; C10-C12-C13-F14 71°; C1-C2-C18-C19 119°	0.003
3	C8-C9-C10-C11 76°; C9-C10-C12-C13 174°; C10-C12-C13-F14 -48°; C1-C2-C18-C19 117°	0.016
4	C8-C9-C10-C11 -58°; C9-C10-C12-C13 165°; C10-C12-C13-F14 68°; C1-C2-C18-C19 119°	0.018
5	C8-C9-C10-C11 59°; C9-C10-C12-C13 154°; C10-C12-C13-F14 -174°; C1-C2-C18-C19 9°; C4 on C5 equatorial; C10 on C9 axial	0.052

## C[C@H](C#C[C@@H]1CNC[C@H]([C@@H](C)CC(F)(F)F)C1)c1conn1

conformer	shape	relative energy (eV)
1	C8-C9-C10-C11 164°; C9-C10-C12-C13 158°; C10-C12-C13-F14 -56°; C1-C2-C18-C19 120°; C4 on C5 equatorial; C10 on C9 equatorial	0.000
2	C8-C9-C10-C11 -63°; C9-C10-C12-C13 58°; C10-C12-C13-F14 166°; C1-C2-C18-C19 120°; C4 on C5 equatorial; C10 on C9 equatorial	0.016
3	C8-C9-C10-C11 58°; C9-C10-C12-C13 -63°; C10-C12-C13-F14 -59°; C1-C2-C18-C19 119°; C4 on C5 equatorial; C10 on C9 equatorial	0.025
4	C8-C9-C10-C11 162°; C9-C10-C12-C13 160°; C10-C12-C13-F14 66°; C1-C2-C18-C19 121°; C4 on C5 equatorial; C10 on C9 equatorial	0.025
5	C8-C9-C10-C11 -59°; C9-C10-C12-C13 163°; C10-C12-C13-F14 -172°; C1-C2-C18-C19 119°; C4 on C5 equatorial; C10 on C9 equatorial	0.034